Conformers, calculated (isolated molecules, atoms numbered as in the SMILES, hydrogens last, ±0.4 kJ/mol)

**C[Si](C)(C)C(=O)C(=O)CCO**

conformer: shape, energy above the lowest (kJ/mol)
1: C1-Si2-C5-O6 -118°; Si2-C5-C7-O8 -2°; C5-C7-C9-C10 175°; C7-C9-C10-O11 64°; C9-C10-O11-H25 -68°; hydrogen bond O11-H···O8 2.21 Å, 0.00
2: C1-Si2-C5-O6 -10°; Si2-C5-C7-O8 14°; C5-C7-C9-C10 -71°; C7-C9-C10-O11 88°; C9-C10-O11-H25 -47°; hydrogen bond O11-H···O6 1.90 Å, 6.63
3: C1-Si2-C5-O6 119°; Si2-C5-C7-O8 1°; C5-C7-C9-C10 -180°; C7-C9-C10-O11 -180°; C9-C10-O11-H25 -180°, 9.24

**COC[C@@](N)(O)CCN**

1: C1-O2-C3-C4 -179°; O2-C3-C4-N5 56°; C3-C4-N5-H15 -46°; C3-C4-O6-H17 156°; C3-C4-C7-C8 -178°; hydrogen bond O6-H···N9 1.89 Å, 0.00
2: C1-O2-C3-C4 -179°; O2-C3-C4-N5 -66°; C3-C4-N5-H15 56°; C3-C4-O6-H17 -46°; C3-C4-C7-C8 59°; hydrogen bond O6-H···O2 2.19 Å; hydrogen bond N9-H···N5 2.25 Å, 6.43
3: C1-O2-C3-C4 -178°; O2-C3-C4-N5 -64°; C3-C4-N5-H15 52°; C3-C4-O6-H17 -47°; C3-C4-C7-C8 -178°; hydrogen bond O6-H···O2 2.21 Å; hydrogen bond N9-H···O6 2.17 Å, 8.46
4: C1-O2-C3-C4 -177°; O2-C3-C4-N5 -62°; C3-C4-N5-H15 53°; C3-C4-O6-H17 -45°; C3-C4-C7-C8 -60°; hydrogen bond O6-H···O2 2.23 Å, 8.63
5: C1-O2-C3-C4 -179°; O2-C3-C4-N5 -64°; C3-C4-N5-H15 51°; C3-C4-O6-H17 -48°; C3-C4-C7-C8 -178°; hydrogen bond O6-H···O2 2.25 Å, 10.12

**CC(=O)NNc1ccccc1**

1: C1-C2-N4-N5 172°; C2-N4-N5-C6 96°; N4-N5-C6-C7 -159°, 0.00
2: C1-C2-N4-N5 16°; C2-N4-N5-C6 96°; N4-N5-C6-C7 -23°, 1.06

**O=S(=O)(Nc1cc2cc(B(O)O)ccc2nc1Cl)[C@@H]1NCCCS1**

1: O1-S2-N4-C5 55°; S2-N4-C5-C6 -49°; C8-C9-B10-O11 5°; C9-B10-O11-H28 1°; C9-B10-O12-H29 -180°; S2 on C19 axial, 0.00
2: O1-S2-N4-C5 176°; S2-N4-C5-C6 44°; C8-C9-B10-O11 180°; C9-B10-O11-H28 -180°; C9-B10-O12-H29 180°; S2 on C19 axial, 0.83
3: O1-S2-N4-C5 -172°; S2-N4-C5-C6 -49°; C8-C9-B10-O11 180°; C9-B10-O11-H28 -180°; C9-B10-O12-H29 180°; S2 on C19 axial, 6.43
4: O1-S2-N4-C5 -38°; S2-N4-C5-C6 33°; C8-C9-B10-O11 0°; C9-B10-O11-H28 180°; C9-B10-O12-H29 -180°, 18.98
5: O1-S2-N4-C5 -39°; S2-N4-C5-C6 57°; C8-C9-B10-O11 0°; C9-B10-O11-H28 -180°; C9-B10-O12-H29 180°, 24.34

**C=C(C)c1ccc(C(C)C)[nH]1**

1: C1-C2-C4-C5 -178°; C6-C7-C8-C9 12°, 0.00
2: C1-C2-C4-C5 176°; C6-C7-C8-C9 -128°, 0.91

**CC(=O)[C@@H]1C(=O)N[C@H]1c1ccco1**

1: C1-C2-C4-C5 -75°; N7-C8-C9-C10 -125°, 0.00
2: C1-C2-C4-C5 -80°; N7-C8-C9-C10 13°, 2.96